Conformers (computed, isolated molecules, atoms numbered as in the SMILES, hydrogens last, machine-learned potential, ±0.1 kcal/mol)

Clc1ccc([C@@H]2C=CC3=CC=C[C@H]32)cc1:

{"conformer": "1", "shape": "C4-C5-C6-C7 -136°", "relative_energy_kcal_per_mol": 0.00}
{"conformer": "2", "shape": "C4-C5-C6-C7 119°", "relative_energy_kcal_per_mol": 1.75}

O=C(Nc1ncno1)c1cncnc1:

{"conformer": "1", "shape": "O1-C2-N3-C4 -1°; C2-N3-C4-N5 174°; O1-C2-C9-C10 158°", "relative_energy_kcal_per_mol": 0.00}
{"conformer": "2", "shape": "O1-C2-N3-C4 150°; C2-N3-C4-N5 11°; O1-C2-C9-C10 -34°", "relative_energy_kcal_per_mol": 0.06}
{"conformer": "3", "shape": "O1-C2-N3-C4 -152°; C2-N3-C4-N5 176°; O1-C2-C9-C10 -140°", "relative_energy_kcal_per_mol": 0.80}
{"conformer": "4", "shape": "O1-C2-N3-C4 -1°; C2-N3-C4-N5 -9°; O1-C2-C9-C10 157°", "relative_energy_kcal_per_mol": 1.31}

CN(C)N[C@@H](C=O)C(=O)O:

{"conformer": "1", "shape": "C1-N2-N4-C5 -79°; N2-N4-C5-C6 166°; N4-C5-C6-O7 -24°; N4-C5-C8-O9 -146°; C5-C8-O10-H20 0°", "relative_energy_kcal_per_mol": 0.00}
{"conformer": "2", "shape": "C1-N2-N4-C5 -156°; N2-N4-C5-C6 -91°; N4-C5-C6-O7 -9°; N4-C5-C8-O9 169°; C5-C8-O10-H20 -5°", "relative_energy_kcal_per_mol": 0.72}
{"conformer": "3", "shape": "C1-N2-N4-C5 -156°; N2-N4-C5-C6 146°; N4-C5-C6-O7 127°; N4-C5-C8-O9 -22°; C5-C8-O10-H20 175°", "relative_energy_kcal_per_mol": 2.79}
{"conformer": "4", "shape": "C1-N2-N4-C5 111°; N2-N4-C5-C6 -42°; N4-C5-C6-O7 -55°; N4-C5-C8-O9 -160°; C5-C8-O10-H20 -4°", "relative_energy_kcal_per_mol": 3.30}
{"conformer": "5", "shape": "C1-N2-N4-C5 76°; N2-N4-C5-C6 44°; N4-C5-C6-O7 -134°; N4-C5-C8-O9 158°; C5-C8-O10-H20 6°", "relative_energy_kcal_per_mol": 4.44}

NN[C@@]12CCC[C@@H]1CNCC[C@H](Br)N2:

{"conformer": "1", "shape": "H15-N1-N2-C3 33°; N1-N2-C3-C4 72°", "relative_energy_kcal_per_mol": 0.00}
{"conformer": "2", "shape": "H15-N1-N2-C3 34°; N1-N2-C3-C4 68°", "relative_energy_kcal_per_mol": 0.82}
{"conformer": "3", "shape": "H15-N1-N2-C3 -152°; N1-N2-C3-C4 -52°", "relative_energy_kcal_per_mol": 0.86}
{"conformer": "4", "shape": "H15-N1-N2-C3 27°; N1-N2-C3-C4 67°", "relative_energy_kcal_per_mol": 1.45}